Reaction enthalpies from bond strengths, computed (isolated molecules, 298.15 K, bond dissociation enthalpies in kcal/mol, machine-learned potential, ±0.6 kcal/mol)

COC(=O)c1cscc1C(C)(C)C + chloromethane (CCl) -> methyl acetate (COC(C)=O) + CC(C)(C)c1cscc1Cl
Broken: C-C in COC(=O)c1cscc1C(C)(C)C 106.3, C-Cl in chloromethane (CCl) 83.6
Formed: C-C in methyl acetate (COC(C)=O) 94.5, C-Cl in CC(C)(C)c1cscc1Cl 96.1
ΔH = 189.9 - 190.6 = -0.7 kcal/mol

COC(=O)c1cscc1C(N)=O + hydrogen sulfide (S) -> NS + COC(=O)c1cscc1C=O
Broken: N-C in COC(=O)c1cscc1C(N)=O 102.0, S-H in hydrogen sulfide (S) 90.9
Formed: N-S in NS 66.6, C-H in COC(=O)c1cscc1C=O 92.3
ΔH = 192.9 - 158.9 = 34.0 kcal/mol

COC(=O)c1cscc1C=O + hydrogen chloride (Cl) -> COC(=O)c1c(C=O)csc1Cl + hydrogen ([H][H])
Broken: C-H in COC(=O)c1cscc1C=O 118.7, Cl-H in hydrogen chloride (Cl) 103.0
Formed: C-Cl in COC(=O)c1c(C=O)csc1Cl 95.5, H-H in hydrogen ([H][H]) 104.1
ΔH = 221.7 - 199.6 = 22.1 kcal/mol